Isomers (calculated, isolated molecules, 298.15 K):

C11H22N2O (±0.01 eV):

isomer	ΔH relative to the lowest isomer listed (eV)
C[C@H]1CC[C@H](CN)CC[C@@H](C(N)=O)C1	0.000
C[C@H]1CC[C@H](CN)CC[C@H](C(N)=O)C1	0.023
C[C@H]1CC[C@@H](CN)CC[C@H](C(N)=O)C1	0.082
C[C@H]1CC[C@@H](CN)CC[C@@H](C(N)=O)C1	0.087

C8H10N2O2 (±0.02 eV):

isomer	ΔH relative to the lowest isomer listed (eV)
COc1ccc(C(N)=O)cc1N	0.000
CC(=O)CNc1ccnc(O)c1	0.139
COC(=O)[C@H](N)c1cccnc1	0.492
NC(=O)[C@H]1CCc2nocc2C1	1.011
COC(=O)N(N)c1ccccc1	1.014
CCOc1cnc(C=O)nc1C	1.070
CO[C@H](O)/C=C/c1cncnc1	1.578
CC(=O)CCOc1ccnnc1	1.933
OCCc1cccc(/C=N/O)n1	1.994
O/N=C/[C@H]1CNCc2occc21	2.888
C=C(OC)c1[nH]ccc1/C=N/O	2.922
CNCc1ccccc1[N+](=O)[O-]	3.430

C12H10F2N2O2S2 (±0.013 eV):

isomer	ΔH relative to the lowest isomer listed (eV)
CS(=O)(=O)c1cccc(/C=N/c2cncs2)c1C(F)F	0.000
CS(=O)(=O)c1cccc(/C=N\c2cncs2)c1C(F)F	0.242

C10H19NO (±0.01 eV):

isomer	ΔH relative to the lowest isomer listed (eV)
CC[C@H]1CCCC[C@@H]1NC(C)=O	0.000
CC[C@H]1CCCC[C@H]1NC(C)=O	0.012

C13H12O3 (±0.011 eV):

isomer	ΔH relative to the lowest isomer listed (eV)
O/C(=C\Oc1ccccc1)Cc1ccco1	0.000
O/C(=C/Oc1ccccc1)Cc1ccco1	0.127

C5H4O2S2 (±0.018 eV):

isomer	ΔH relative to the lowest isomer listed (eV)
O=C(O)c1cscc1S	0.000
O=C(O)c1ccc(S)s1	0.072
O=COc1cscc1S	0.860